Calculated conformers (gas phase, atoms numbered as in the SMILES, hydrogens last, machine-learned potential, ±0.4 kJ/mol)

**Oc1cc2ccc(S)cc2o1**

| conformer | shape | relative energy (kJ/mol) |
| --- | --- | --- |
| 1 | H12-O1-C2-C3 179°; C6-C7-S8-H16 41° | 0.0 |
| 2 | H12-O1-C2-C3 -180°; C6-C7-S8-H16 146° | 0.4 |
| 3 | H12-O1-C2-C3 0°; C6-C7-S8-H16 -46° | 4.0 |
| 4 | H12-O1-C2-C3 -1°; C6-C7-S8-H16 153° | 4.1 |

**Oc1ccc2cc(-c3ccccc3)oc2c1**

| conformer | shape | relative energy (kJ/mol) |
| --- | --- | --- |
| 1 | H17-O1-C2-C3 -1°; C6-C7-C8-C9 0° | 0.0 |
| 2 | H17-O1-C2-C3 180°; C6-C7-C8-C9 0° | 0.2 |

**Oc1ccc2cc(C(F)(F)F)oc2c1**

| conformer | shape | relative energy (kJ/mol) |
| --- | --- | --- |
| 1 | H15-O1-C2-C3 180°; C6-C7-C8-F9 -120° | 0.0 |
| 2 | H15-O1-C2-C3 0°; C6-C7-C8-F9 120° | 0.3 |